Electron affinities of radicals, computed (gas phase, 298.15 K, ±2 kJ/mol)

| radical | anion | electron affinity (kJ/mol) |
| --- | --- | --- |
| CCc1cc(C[O])[nH]n1 | CCc1cc(C[O-])[nH]n1 | 245.5 |
| CCC1=N[N]C(CO)=C1 | CCc1cc(CO)[n-]n1 | 295.3 |
| CCC1=N[N]C(Cl)=C1 | CCc1cc(Cl)[n-]n1 | 297.1 |
| CCC1=N[N]C(C(F)(F)F)=C1 | CCc1cc(C(F)(F)F)[n-]n1 | 337.3 |
| CCC1=CC(C(F)(F)F)=N[N]1 | CCc1cc(C(F)(F)F)n[n-]1 | 337.4 |
| CCC1=CC(C=O)=N[N]1 | CCc1cc(C=O)n[n-]1 | 339.8 |